Acidities (computed, isolated molecules, 298.15 K, from a machine-learned potential, ±2 kJ/mol)

O=C(OO)c1cccc(CF)c1:

| ion formed | atom | deprotonation enthalpy (kJ/mol) |
| --- | --- | --- |
| O=C(O[O-])c1cccc(CF)c1 | O | 1479.8 |

CS(=O)(=O)c1ccc(F)s1:

| ion formed | atom | deprotonation enthalpy (kJ/mol) |
| --- | --- | --- |
| [CH2-]S(=O)(=O)c1ccc(F)s1 | C | 1499.3 |

CC(=O)OCC(=O)N(C)CF:

| ion formed | atom | deprotonation enthalpy (kJ/mol) |
| --- | --- | --- |
| [CH2-]C(=O)OCC(=O)N(C)CF | C | 1513.2 |
| CC(=O)O[CH-]C(=O)N(C)CF | C | 1518.6 |

CSc1cccc2cc(N(C)C)[nH]c12:

| ion formed | atom | deprotonation enthalpy (kJ/mol) |
| --- | --- | --- |
| CSc1cccc2cc(N(C)C)[n-]c12 | N | 1435.7 |